Geometry, calculated (isolated molecules, Å, at the energy minimum)

27
C11H10O5S
H 0.416 2.715 1.306
H -3.964 -2.604 -0.561
O 2.551 3.168 2.209
H 4.779 1.243 3.146
C -1.654 -0.979 -1.403
C -0.419 0.983 0.096
O 1.530 -0.177 0.176
C -1.748 1.170 -0.294
C -3.264 -3.219 -1.119
O 2.906 1.104 1.345
C 4.696 2.099 2.479
H -3.375 0.295 -1.394
C 3.279 2.239 2.026
S -2.474 -2.221 -2.347
O -3.504 -1.592 -3.118
C -2.357 0.179 -1.048
H 5.340 1.913 1.622
H -2.287 2.067 -0.026
C 0.538 1.756 0.845
H -3.789 -4.002 -1.662
H 0.205 -2.081 -1.341
C 0.243 -0.188 -0.287
O -1.472 -3.028 -2.981
H -2.506 -3.646 -0.468
C 1.660 0.997 0.843
C -0.329 -1.195 -1.035
H 4.998 3.004 2.991

Structure: CC(=O)Oc1cc2ccc(S(C)(=O)=O)cc2o1

23
C10H7NO5
H -3.509 -3.338 1.752
C -0.702 -1.039 0.370
O -1.537 -3.414 -0.637
H 2.370 2.789 -2.232
C 1.783 2.218 -1.531
O -1.443 -1.922 1.066
H -0.249 -1.723 -1.640
O 1.892 4.516 1.177
N 2.113 4.063 0.062
H 0.649 2.542 1.689
C 0.809 2.102 0.718
C 1.549 2.750 -0.261
O -0.440 0.050 1.135
C 0.512 0.289 -0.911
C 0.312 0.873 0.344
H -2.921 -4.841 0.996
C -2.629 -3.905 1.457
O 2.770 4.628 -0.800
H -2.039 -4.090 2.351
C -1.825 -3.109 0.481
H 1.439 0.559 -2.846
C -0.168 -0.978 -0.874
C 1.264 0.978 -1.866

Structure: CC(=O)Oc1cc2ccc([N+](=O)[O-])cc2o1